## Electron affinities of radicals (computed, isolated molecules, 298.15 K, ±2 kJ/mol)

radical	anion	electron affinity (kJ/mol)
CC#CCC(C)OC(=O)[CH]COC	CC#CCC(C)OC(=O)[CH-]COC	199
[CH2]S(=O)(=O)C(C)(C)C[N+](=O)[O-]	[CH2-]S(=O)(=O)C(C)(C)C[N+](=O)[O-]	273